Calculated conformers (gas phase, atoms numbered as in the SMILES, hydrogens last, machine-learned potential, ±0.1 kcal/mol)

**C=C(/C=C\F)C(N)=O**

conformer,shape,relative energy (kcal/mol)
1,C1-C2-C3-C4 -14°; C1-C2-C6-N7 26°; C2-C6-N7-H13 174°,0.00
2,C1-C2-C3-C4 -37°; C1-C2-C6-N7 165°; C2-C6-N7-H13 -20°,1.12
3,C1-C2-C3-C4 -142°; C1-C2-C6-N7 -150°; C2-C6-N7-H13 -15°,1.85

**CN(O)c1nnns1**

conformer,shape,relative energy (kcal/mol)
1,C1-N2-O3-H12 -108°; C1-N2-C4-N5 36°,0.00
2,C1-N2-O3-H12 -154°; C1-N2-C4-N5 150°; hydrogen bond O3-H···N5 2.01 Å,2.05

**CC(=O)NC(=S)Cc1ccncc1**

conformer,shape,relative energy (kcal/mol)
1,C1-C2-N4-C5 178°; C2-N4-C5-S6 170°; N4-C5-C7-C8 -73°; C5-C7-C8-C9 -60°,0.00
2,C1-C2-N4-C5 -180°; C2-N4-C5-S6 -171°; N4-C5-C7-C8 73°; C5-C7-C8-C9 -125°,0.01
3,C1-C2-N4-C5 177°; C2-N4-C5-S6 179°; N4-C5-C7-C8 -178°; C5-C7-C8-C9 89°,1.49
4,C1-C2-N4-C5 1°; C2-N4-C5-S6 0°; N4-C5-C7-C8 -66°; C5-C7-C8-C9 111°,2.19